## Deprotonation enthalpies (calculated, isolated molecules, 298.15 K, ±0.02 eV)

### C#CCN(C)C(=O)CC(C)(C)C

ion formed: atom, deprotonation enthalpy (eV)
- C#CCN(C)C(=O)[CH-]C(C)(C)C: C, 15.951
- [C-]#CCN(C)C(=O)CC(C)(C)C: C, 15.954

### N#CC(N)C(=O)NCCl

- N#CC(N)C(=O)[N-]CCl: N, 14.490
- N#C[C-](N)C(=O)NCCl: C, 14.558
- N#CC([NH-])C(=O)NCCl: N, 15.473

### CC(=O)Oc1cccc(OCN)c1

- [CH2-]C(=O)Oc1cccc(OCN)c1: C, 15.535